# Electron affinities of radicals, calculated (isolated molecules, 298.15 K, machine-learned potential, ±0.5 kcal/mol)

radical: anion | electron affinity (kcal/mol)
- CCC1=Cc2cccc(Br)c2[N]1: CCc1cc2cccc(Br)c2[n-]1 | 62.9
- [C]#CCC(C)Br: [C-]#CCC(C)Br | 75.3
- O=C(O)c1cccc2c1[N]C=C2: O=C(O)c1cccc2cc[n-]c12 | 81.2
- [O]C(=O)c1cccc2cc[nH]c12: O=C([O-])c1cccc2cc[nH]c12 | 89.8